Bonds broken and formed, computed (gas phase, 298.15 K, bond dissociation enthalpies in kJ/mol, ±2 kJ/mol)

Cc1sccc1[N+](=O)[O-] + water, O -> methanol, CO + O=[N+]([O-])c1ccsc1
Broken: C-C in Cc1sccc1[N+](=O)[O-] 468.8, O-H in water, O 496.4
Formed: C-O in methanol, CO 384.1, C-H in O=[N+]([O-])c1ccsc1 505.5
ΔH = 965.2 - 889.6 = 75.6 kJ/mol

ClC1CCCNC1 + chlorine, ClCl -> ClC1CNCC(Cl)C1 + hydrogen chloride, Cl
Broken: C-H in ClC1CCCNC1 418.4, Cl-Cl in chlorine, ClCl 242.0
Formed: C-Cl in ClC1CNCC(Cl)C1 360.7, H-Cl in hydrogen chloride, Cl 431.1
ΔH = 660.4 - 791.8 = -131.4 kJ/mol